## Bond strengths of OC1CCCC(Cl)C1 (computed, isolated molecules, 298.15 K, machine-learned potential, ±0.02 eV)

bond	radicals formed	bond dissociation enthalpy (eV)
O-H	[O]C1CCCC(Cl)C1 + [H]	4.606
C-H	OC1[CH]CCC(Cl)C1 + [H]	4.328
C-H	OC1C[CH]CC(Cl)C1 + [H]	4.306
C-H	OC1[CH]C(Cl)CCC1 + [H]	4.303
C-H	OC1CC[CH]C(Cl)C1 + [H]	4.268
C-H	OC1CCC[C](Cl)C1 + [H]	4.186
C-O	[OH] + ClC1C[CH]CCC1	4.136
C-H	O[C]1CCCC(Cl)C1 + [H]	4.085
C-Cl	OC1C[CH]CCC1 + [Cl]	3.713